## Conformers, calculated (gas phase, atoms numbered as in the SMILES, hydrogens last, ±0.1 kcal/mol)

### C=C(C)CC(=O)O/N=C/NC(C)=O

conformer  shape                                                                                          ΔE (kcal/mol)
1          C1-C2-C4-C5 111°; C2-C4-C5-O6 83°; C4-C5-O7-N8 177°; C5-O7-N8-C9 -174°; N8-C9-N10-C11 -180°    0.00
2          C1-C2-C4-C5 -115°; C2-C4-C5-O6 9°; C4-C5-O7-N8 -177°; C5-O7-N8-C9 -177°; N8-C9-N10-C11 -179°   0.07
3          C1-C2-C4-C5 124°; C2-C4-C5-O6 119°; C4-C5-O7-N8 -179°; C5-O7-N8-C9 -171°; N8-C9-N10-C11 -178°  0.24
4          C1-C2-C4-C5 -6°; C2-C4-C5-O6 87°; C4-C5-O7-N8 174°; C5-O7-N8-C9 173°; N8-C9-N10-C11 180°       0.70
5          C1-C2-C4-C5 113°; C2-C4-C5-O6 -3°; C4-C5-O7-N8 -1°; C5-O7-N8-C9 179°; N8-C9-N10-C11 180°       1.05

### O=CNC(=O)O

conformer  shape                                                                              ΔE (kcal/mol)
1          O1-C2-N3-C4 0°; C2-N3-C4-O5 -180°; N3-C4-O6-H9 0°; hydrogen bond O6-H···O1 1.72 Å  0.00
2          O1-C2-N3-C4 180°; C2-N3-C4-O5 0°; N3-C4-O6-H9 180°                                 0.18
3          O1-C2-N3-C4 -180°; C2-N3-C4-O5 -180°; N3-C4-O6-H9 -180°                            1.05
4          O1-C2-N3-C4 0°; C2-N3-C4-O5 -179°; N3-C4-O6-H9 180°                                5.42
5          O1-C2-N3-C4 1°; C2-N3-C4-O5 -1°; N3-C4-O6-H9 -180°                                 5.95